Reaction enthalpies from bond strengths (calculated, gas phase, 298.15 K, bond dissociation enthalpies in kcal/mol, ±0.5 kcal/mol):

CC(=O)Oc1cc(Br)n[nH]1 + BrBr → Brc1cc(Br)[nH]n1 + CC(=O)OBr
Broken: C-O in CC(=O)Oc1cc(Br)n[nH]1 105.5, Br-Br in BrBr 46.0
Formed: C-Br in Brc1cc(Br)[nH]n1 85.5, O-Br in CC(=O)OBr 42.5
ΔH = 151.5 - 128.0 = 23.5 kcal/mol